# Deprotonation enthalpy by substituent (calculated, isolated molecules, 298.15 K, from a machine-learned potential, ±0.5 kcal/mol)

substituent: molecule; product; deprotonation enthalpy (kcal/mol)
cyano: N#CN1CCC(C=O)CC1=O; N#CN1CC[C-](C=O)CC1=O; 343.1
ethynyl: C#CN1CCC(C=O)CC1=O; C#CN1CC[C-](C=O)CC1=O; 349.6
fluoro: O=CC1CCN(F)C(=O)C1; O=C[C-]1CCN(F)C(=O)C1; 347.7
acetoxy: CC(=O)ON1CCC(C=O)CC1=O; CC(=O)ON1CC[C-](C=O)CC1=O; 350.5
nitro: O=CC1CCN([N+](=O)[O-])C(=O)C1; O=C[C-]1CCN([N+](=O)[O-])C(=O)C1; 344.3
hydroxy: O=CC1CCN(O)C(=O)C1; O=C[C-]1CCN(O)C(=O)C1; 350.0
isopropyl: CC(C)N1CCC(C=O)CC1=O; CC(C)N1CC[C-](C=O)CC1=O; 355.3
bromo: O=CC1CCN(Br)C(=O)C1; O=C[C-]1CCN(Br)C(=O)C1; 349.1